## Bond lengths and angles of C=C(O)CO/C=C\Oc1ccccc1, calculated (gas phase, atoms numbered as in the SMILES, hydrogens last)

| bond | length (Å) |
| --- | --- |
| C1=C2 | 1.332 |
| C2-O3 | 1.358 |
| C2-C4 | 1.502 |
| C4-O5 | 1.427 |
| O5-C6 | 1.369 |
| C6=C7 | 1.330 |
| C7-O8 | 1.368 |
| O8-C9 | 1.379 |
| C9:C10 | 1.389 |
| C10:C11 | 1.393 |
| C11:C12 | 1.389 |
| C12:C13 | 1.392 |
| C13:C14 | 1.388 |
| C14:C9 | 1.390 |

| angle | value (degrees) |
| --- | --- |
| C1-C2-O3 | 121.6 |
| C1-C2-C4 | 123.6 |
| O3-C2-C4 | 114.7 |
| C2-C4-O5 | 110.5 |
| C4-O5-C6 | 113.0 |
| O5-C6-C7 | 121.1 |
| C6-C7-O8 | 120.7 |
| C7-O8-C9 | 116.5 |
| O8-C9-C10 | 122.5 |
| O8-C9-C14 | 116.4 |
| C10-C9-C14 | 121.1 |
| C9-C10-C11 | 118.9 |
| C10-C11-C12 | 120.6 |
| C11-C12-C13 | 119.6 |